Calculated dissociation curves of C[Si](C)(C)CO and CNC, H···N (isolated molecules, molecules kept rigid in the shapes that they have in contact, zero with the same shapes far apart, ±0.1 kcal/mol)

| distance (Å) | interaction energy (kcal/mol) |
| --- | --- |
| 1.50 | -2.6 |
| 1.70 | -7.5 |
| 1.90 | -8.5 |
| 2.10 | -8.0 |
| 2.30 | -6.8 |
| 2.60 | -5.1 |
| 2.90 | -3.7 |
| 3.40 | -2.1 |
| 3.90 | -1.3 |
| 4.90 | -0.5 |
| 5.90 | -0.3 |
| 7.90 | -0.1 |